# Enthalpies of isomers, calculated (isolated molecules, 298.15 K)

## C10H15NSi (±0.02 eV)

| isomer | relative enthalpy (eV) |
| --- | --- |
| CC#Cc1ccc([Si](C)(C)C)[nH]1 | 0.872 |
| C[Si](C)(C)c1nccc2c1CC2 | 0.587 |
| C[Si](C)(C)[C@@H]1Cc2cccnc21 | 0.425 |
| C=Cc1cccnc1[Si](C)(C)C | 0.134 |
| C=Cc1cncc([Si](C)(C)C)c1 | 0.000 |

## C12H22F2NO4PS2 (±0.014 eV)

| isomer | relative enthalpy (eV) |
| --- | --- |
| COCS[C@@]1(C(=O)OC)CN([P@](C)CS)[C@@H](C(F)F)[C@@H]1CO | 0.200 |
| COCS[C@@]1(C(=O)OC)CN([P@@](C)CS)[C@@H](C(F)F)[C@H]1CO | 0.085 |
| COCS[C@@]1(C(=O)OC)CN([P@@](C)CS)[C@@H](C(F)F)[C@@H]1CO | 0.056 |
| COCS[C@@]1(C(=O)OC)CN([P@@](C)CS)[C@H](C(F)F)[C@H]1CO | 0.000 |

## C9H10N2O2S (±0.03 eV)

| isomer | relative enthalpy (eV) |
| --- | --- |
| C#Cc1cccc(S(=O)(=O)NCN)c1 | 2.391 |
| C#CCNS(=O)(=O)c1cccc(N)c1 | 2.373 |
| CCc1cc(C#N)nc(S(C)(=O)=O)c1 | 1.058 |
| CS(=O)(=O)c1cccc(CN)c1C#N | 1.051 |
| Cc1cccc(S(=O)(=O)NCC#N)c1 | 0.950 |
| CCNS(=O)(=O)c1cccc(C#N)c1 | 0.867 |
| CS(=O)(=O)c1ccc2c(N)c[nH]c2c1 | 0.490 |
| CS(=O)(=O)c1cc2cccc(N)c2[nH]1 | 0.422 |
| Cc1ccc2nc(S(C)(=O)=O)[nH]c2c1 | 0.335 |
| CS(=O)(=O)c1c[nH]c2cc(N)ccc12 | 0.305 |
| CS(=O)(=O)c1cccc2cc(N)[nH]c12 | 0.184 |
| Cc1nc2ccc(S(C)(=O)=O)cc2[nH]1 | 0.000 |

## C16H28N2O2S2Si (±0.014 eV)

| isomer | relative enthalpy (eV) |
| --- | --- |
| CCO[C@@H]1CC[C@@]2(Oc3cnns3)CCSC[C@H]2[C@@H]1[Si](C)(C)C | 0.190 |
| CCO[C@@H]1CC[C@@]2(Oc3cnns3)CCSC[C@@H]2[C@@H]1[Si](C)(C)C | 0.156 |
| CCO[C@@H]1CC[C@@]2(Oc3cnns3)CCSC[C@@H]2[C@H]1[Si](C)(C)C | 0.007 |
| CCO[C@@H]1CC[C@]2(Oc3cnns3)CCSC[C@@H]2[C@@H]1[Si](C)(C)C | 0.000 |

## C6H9NO3S (±0.009 eV)

| isomer | relative enthalpy (eV) |
| --- | --- |
| C[S@@](=O)[C@@H](C=O)/C=C/C(N)=O | 0.072 |
| C[S@@](=O)[C@H](C=O)/C=C/C(N)=O | 0.057 |
| C[S@@](=O)[C@@H](C=O)/C=C\C(N)=O | 0.019 |
| C[S@@](=O)[C@H](C=O)/C=C\C(N)=O | 0.000 |

## C10H16N2OS (±0.01 eV)

| isomer | relative enthalpy (eV) |
| --- | --- |
| C#CN1CN[C@@H]2S[C@@H](O)[C@@H](C(C)C)[C@H]21 | 0.760 |
| C#CN1CN[C@@H]2S[C@H](O)[C@@H](C(C)C)[C@H]21 | 0.625 |
| C#CN1CN[C@@H]2S[C@@H](O)[C@H](C(C)C)[C@@H]21 | 0.095 |
| C#CN1CN[C@@H]2S[C@@H](O)[C@@H](C(C)C)[C@@H]21 | 0.000 |

## C4H6O3 (±0.007 eV)

| isomer | relative enthalpy (eV) |
| --- | --- |
| CO/C=C\C(=O)O | 0.233 |
| CO/C=C/C(=O)O | 0.000 |

## C10H15BrCl2 (±0.01 eV)

| isomer | relative enthalpy (eV) |
| --- | --- |
| Cl[C@@H]1CC[C@@H](Br)C[C@]2(Cl)CCC[C@H]12 | 0.153 |
| Cl[C@@H]1CC[C@@H](Br)C[C@@]2(Cl)CCC[C@H]12 | 0.113 |
| Cl[C@@H]1CC[C@@H](Br)C[C@]2(Cl)CCC[C@@H]12 | 0.081 |
| Cl[C@@H]1CC[C@@H](Br)C[C@@]2(Cl)CCC[C@@H]12 | 0.000 |